Electron affinities of radicals (calculated, isolated molecules, 298.15 K, from a machine-learned potential, ±0.5 kcal/mol)

radical: anion, electron affinity (kcal/mol)
[N-]=[N+]=C[NH]: [N-]=[N+]=C[NH-], 6.0
C=CC1C[C](C#N)CO1: C=CC1C[C-](C#N)CO1, 37.9
CC(=O)C(O)C(=O)[CH]O: CC(=O)C(O)C(=O)[CH-]O, 48.8
[CH2]C(=O)OC(C)N=[N+]=[N-]: [CH2-]C(=O)OC(C)N=[N+]=[N-], 49.4
CC(=O)[CH]C(O)CC(=O)N=[N+]=[N-]: CC(=O)[CH-]C(O)CC(=O)N=[N+]=[N-], 58.1
[CH2]C(=O)CC(O)CC(=O)N=[N+]=[N-]: [CH2-]C(=O)CC(O)CC(=O)N=[N+]=[N-], 59.8
CC(=O)[C](O)C(=O)CO: CC(=O)[C-](O)C(=O)CO, 60.0
CC(=O)CC(O)[CH]C(=O)N=[N+]=[N-]: CC(=O)CC(O)[CH-]C(=O)N=[N+]=[N-], 63.3
[CH2]C(=O)C(O)C(=O)CO: [CH2-]C(=O)C(O)C(=O)CO, 65.1
CC(=O)CC([O])CC(=O)N=[N+]=[N-]: CC(=O)CC([O-])CC(=O)N=[N+]=[N-], 65.8
CC(=O)C([O])C(=O)CO: CC(=O)C([O-])C(=O)CO, 72.9
[O]S(=O)(=O)OC=CCBr: O=S(=O)([O-])OC=CCBr, 122.5